**Conformers, calculated (isolated molecules, atoms numbered as in the SMILES, hydrogens last, ±0.1 kcal/mol)**

CO/C(Cc1ccc(OC)cc1)=N\CC(F)(F)F

| conformer | shape | relative energy (kcal/mol) |
| --- | --- | --- |
| 1 | C1-O2-C3-C4 7°; O2-C3-C4-C5 74°; C3-C4-C5-C6 46°; C7-C8-O9-C10 -1°; C3-N13-C14-C15 -177° | 0.00 |
| 2 | C1-O2-C3-C4 7°; O2-C3-C4-C5 73°; C3-C4-C5-C6 45°; C7-C8-O9-C10 -180°; C3-N13-C14-C15 -177° | 0.15 |
| 3 | C1-O2-C3-C4 10°; O2-C3-C4-C5 71°; C3-C4-C5-C6 -144°; C7-C8-O9-C10 -179°; C3-N13-C14-C15 -104° | 0.58 |

O=C1[C@@H](CCl)CC[C@@H]1Br

| conformer | shape | relative energy (kcal/mol) |
| --- | --- | --- |
| 1 | C2-C3-C4-Cl5 66° | 0.00 |
| 2 | C2-C3-C4-Cl5 -176° | 0.87 |
| 3 | C2-C3-C4-Cl5 63° | 0.93 |
| 4 | C2-C3-C4-Cl5 -177° | 1.30 |
| 5 | C2-C3-C4-Cl5 -82° | 4.08 |

17
O=C1[C@@H](CCl)CC[C@@H]1Br conformer 1, 0.00 kcal/mol
O -1.292 1.761 1.034
C -0.621 0.790 0.805
C -0.845 -0.195 -0.346
C -1.131 0.554 -1.631
Cl 0.287 1.506 -2.172
C 0.400 -1.096 -0.355
C 1.443 -0.376 0.520
C 0.628 0.365 1.560
Br -0.002 -0.862 2.950
H -1.749 -0.764 -0.111
H -1.940 1.264 -1.485
H -1.371 -0.128 -2.441
H 0.161 -2.065 0.079
H 0.775 -1.260 -1.363
H 2.174 -1.050 0.958
H 1.970 0.371 -0.077
H 1.113 1.184 2.076

17
O=C1[C@@H](CCl)CC[C@@H]1Br conformer 2, 0.87 kcal/mol
O 2.157 0.343 1.113
C 0.999 0.355 0.785
C 0.479 0.443 -0.654
C 1.166 -0.649 -1.457
Cl 0.723 -0.553 -3.183
C -1.040 0.275 -0.534
C -1.257 -0.414 0.822
C -0.190 0.182 1.718
Br -0.686 1.987 2.283
H 0.766 1.408 -1.071
H 0.875 -1.641 -1.116
H 2.244 -0.550 -1.393
H -1.524 1.250 -0.529
H -1.453 -0.297 -1.362
H -2.263 -0.293 1.215
H -1.054 -1.486 0.738
H 0.057 -0.359 2.624

17
O=C1[C@@H](CCl)CC[C@@H]1Br conformer 3, 0.93 kcal/mol
O 2.153 0.556 0.865
C 0.991 0.436 0.585
C 0.451 -0.062 -0.757
C 1.193 -1.287 -1.243
Cl 0.973 -2.668 -0.127
C -1.060 -0.184 -0.550
C -1.375 0.875 0.516
C -0.205 0.743 1.479
Br 0.082 2.268 2.617
H 0.660 0.744 -1.470
H 2.260 -1.091 -1.282
H 0.837 -1.612 -2.216
H -1.621 -0.028 -1.469
H -1.298 -1.177 -0.170
H -1.368 1.874 0.076
H -2.334 0.725 1.004
H -0.339 -0.112 2.143

17
O=C1[C@@H](CCl)CC[C@@H]1Br conformer 4, 1.30 kcal/mol
O -0.819 2.243 0.159
C -0.171 1.237 0.039
C -0.522 -0.131 0.617
C -2.014 -0.350 0.643
Cl -2.414 -1.912 1.411
C 0.315 -1.098 -0.219
C 1.613 -0.319 -0.466
C 1.118 1.087 -0.771
Br 2.381 2.490 -0.372
H -0.140 -0.129 1.645
H -2.426 -0.378 -0.362
H -2.511 0.429 1.211
H 0.481 -2.050 0.278
H -0.195 -1.298 -1.165
H 2.214 -0.303 0.444
H 2.223 -0.728 -1.267
H 0.867 1.208 -1.824